Relaxed molecules, calculated positions (Å). Atoms in the order of the SMILES, hydrogens last

17
C3H7O6P
C 2.252 1.942 -0.525
C 1.358 0.805 -0.148
O 1.326 -0.270 -0.699
O 0.572 1.124 0.893
C -0.306 0.109 1.356
O -1.368 -0.053 0.453
P -1.627 -1.491 -0.205
O -1.229 -2.580 0.675
O -0.998 -1.414 -1.633
O -3.150 -1.419 -0.583
H 2.929 1.626 -1.310
H 2.806 2.278 0.348
H 1.641 2.774 -0.870
H -0.698 0.496 2.289
H 0.231 -0.826 1.498
H -0.061 -1.166 -1.569
H -3.677 -1.934 0.033

Bonds of each atom but hydrogen, with their lengths:
C1: C2 1.495, H11 1.084, H12 1.087, H13 1.088
C2: C1 1.495, O3 1.208, O4 1.343
O3: C2 1.208
O4: C2 1.343, C5 1.420
C5: O4 1.420, O6 1.403, H14 1.083, H15 1.088
O6: C5 1.403, P7 1.602
P7: O6 1.602, O8 1.456, O9 1.562, O10 1.571
O8: P7 1.456
O9: P7 1.562, H16 0.971
O10: P7 1.571, H17 0.960

Double bonds: C2=O3, P7=O8

SMILES: CC(=O)OCOP(=O)(O)O

29
C10H15NO2S
C -0.996 -0.941 2.135
S -1.779 -1.981 0.895
O -1.780 -3.363 1.456
C -0.475 -1.987 -0.414
C 0.457 -3.179 -0.226
N 1.151 -3.125 1.060
C 0.272 -0.679 -0.523
O -0.692 0.345 -0.707
C -0.232 1.628 -0.787
C 1.106 1.986 -0.665
C 1.462 3.332 -0.764
C 0.502 4.308 -0.981
C -0.836 3.935 -1.100
C -1.206 2.604 -1.003
H -1.642 -1.026 3.006
H -0.977 0.089 1.785
H 0.002 -1.308 2.359
H -1.050 -2.137 -1.330
H -0.126 -4.093 -0.354
H 1.197 -3.142 -1.029
H 1.970 -3.716 1.033
H 0.529 -3.515 1.759
H 0.946 -0.715 -1.383
H 0.869 -0.501 0.372
H 1.872 1.244 -0.499
H 2.502 3.607 -0.669
H 0.787 5.347 -1.059
H -1.595 4.686 -1.271
H -2.236 2.296 -1.096

Bonds of each atom but hydrogen, with their lengths:
C1: S2 1.798, H15 1.088, H16 1.088, H17 1.087
S2: C1 1.798, O3 1.492, C4 1.848
O3: S2 1.492
C4: S2 1.848, C5 1.525, C7 1.510, H18 1.092
C5: C4 1.525, N6 1.462, H19 1.092, H20 1.093
N6: C5 1.462, H21 1.010, H22 1.014
C7: C4 1.510, O8 1.418, H23 1.093, H24 1.090
O8: C7 1.418, C9 1.365
C9: O8 1.365, C10 1.390, C14 1.396
C10: C9 1.390, C11 1.396, H25 1.079
C11: C10 1.396, C12 1.386, H26 1.080
C12: C11 1.386, C13 1.394, H27 1.080
C13: C12 1.394, C14 1.385, H28 1.081
C14: C9 1.396, C13 1.385, H29 1.079

Double bond: S2=O3
Aromatic bonds: C9:C10, C9:C14, C10:C11, C11:C12, C12:C13, C13:C14

SMILES: C[S@](=O)[C@H](CN)COc1ccccc1

20
C7H9NO3
C 0.763 2.893 1.503
O 0.043 1.917 0.780
C 0.081 0.670 1.422
C -0.604 -0.371 0.569
O -0.966 -1.420 1.050
C -0.786 -0.058 -0.900
C -1.117 -1.298 -1.693
O -2.105 -1.397 -2.373
C -0.147 -2.483 -1.611
C 1.193 -2.111 -1.173
N 2.231 -1.752 -0.813
H 1.816 2.612 1.594
H 0.345 3.028 2.504
H 0.684 3.824 0.951
H -0.410 0.695 2.399
H 1.115 0.329 1.568
H -1.587 0.670 -1.017
H 0.128 0.403 -1.279
H -0.112 -2.963 -2.587
H -0.570 -3.186 -0.893

Bonds of each atom but hydrogen, with their lengths:
C1: O2 1.412, H12 1.094, H13 1.093, H14 1.085
O2: C1 1.412, C3 1.403
C3: O2 1.403, C4 1.510, H15 1.094, H16 1.099
C4: C3 1.510, O5 1.209, C6 1.513
O5: C4 1.209
C6: C4 1.513, C7 1.509, H17 1.089, H18 1.092
C7: C6 1.509, O8 1.203, C9 1.534
O8: C7 1.203
C9: C7 1.534, C10 1.458, H19 1.088, H20 1.090
C10: C9 1.458, N11 1.156
N11: C10 1.156

Double bonds: C4=O5, C7=O8
Triple bond: C10#N11

SMILES: COCC(=O)CC(=O)CC#N

20
C9H8N2O
N 4.031 0.940 1.731
C 3.536 0.631 0.734
C 2.899 0.235 -0.526
C 1.397 0.141 -0.392
C 0.811 -1.015 0.116
C -0.569 -1.098 0.256
C -1.378 -0.026 -0.118
C -2.870 -0.055 -0.010
N -3.390 -0.965 0.867
O -3.573 0.671 -0.684
C -0.792 1.124 -0.642
C 0.586 1.209 -0.770
H 3.317 -0.725 -0.827
H 3.170 0.964 -1.288
H 1.432 -1.854 0.400
H -1.008 -2.014 0.625
H -4.379 -0.895 1.028
H -2.825 -1.315 1.617
H -1.434 1.938 -0.947
H 1.036 2.109 -1.169

Bonds of each atom but hydrogen, with their lengths:
N1: C2 1.155
C2: N1 1.155, C3 1.466
C3: C2 1.466, C4 1.511, H13 1.089, H14 1.089
C4: C3 1.511, C5 1.392, C12 1.393
C5: C4 1.392, C6 1.390, H15 1.082
C6: C5 1.390, C7 1.394, H16 1.081
C7: C6 1.394, C8 1.496, C11 1.393
C8: C7 1.496, N9 1.367, O10 1.215
N9: C8 1.367, H17 1.004, H18 1.002
O10: C8 1.215
C11: C7 1.393, C12 1.387, H19 1.081
C12: C4 1.393, C11 1.387, H20 1.082

Double bond: C8=O10
Triple bond: N1#C2
Aromatic bonds: C4:C5, C4:C12, C5:C6, C6:C7, C7:C11, C11:C12

SMILES: N#CCc1ccc(C(N)=O)cc1